## Conformers (calculated, gas phase, atoms numbered as in the SMILES, hydrogens last, ±0.4 kJ/mol)

### O=C(N[C@H]1CCSCN1)c1nnno1

conformer: shape, relative energy (kJ/mol)
- 1: O1-C2-N3-C4 -7°; C2-N3-C4-C5 71°; O1-C2-C10-N11 178°; N3 on C4 equatorial, 0.0
- 2: O1-C2-N3-C4 4°; C2-N3-C4-C5 -69°; O1-C2-C10-N11 -177°; N3 on C4 equatorial, 1.4
- 3: O1-C2-N3-C4 -7°; C2-N3-C4-C5 71°; O1-C2-C10-N11 0°; N3 on C4 equatorial, 11.3
- 4: O1-C2-N3-C4 -5°; C2-N3-C4-C5 72°; O1-C2-C10-N11 177°, 11.5
- 5: O1-C2-N3-C4 -6°; C2-N3-C4-C5 72°; O1-C2-C10-N11 0°, 22.4

### O=C(N[C@H]1CCSCO1)c1ccc2nncnc2c1

- 1: O1-C2-N3-C4 -6°; C2-N3-C4-C5 83°; O1-C2-C10-C11 -157°; N3 on C4 equatorial, 0.0
- 2: O1-C2-N3-C4 10°; C2-N3-C4-C5 -53°; O1-C2-C10-C11 -25°; N3 on C4 equatorial, 9.0
- 3: O1-C2-N3-C4 -7°; C2-N3-C4-C5 82°; O1-C2-C10-C11 21°, 15.3
- 4: O1-C2-N3-C4 -9°; C2-N3-C4-C5 72°; O1-C2-C10-C11 21°, 16.2
- 5: O1-C2-N3-C4 7°; C2-N3-C4-C5 -62°; O1-C2-C10-C11 -23°, 16.9

### O=C(N[C@H]1CCc2[nH]nnc21)c1nccs1

- 1: O1-C2-N3-C4 7°; C2-N3-C4-C5 -53°; O1-C2-C12-N13 -179°, 0.0
- 2: O1-C2-N3-C4 -6°; C2-N3-C4-C5 74°; O1-C2-C12-N13 180°, 0.6
- 3: O1-C2-N3-C4 -4°; C2-N3-C4-C5 70°; O1-C2-C12-N13 179°, 1.8

### O=C(N[C@H]1CCc2cc[nH]c2C1)c1ccccc1

- 1: O1-C2-N3-C4 -6°; C2-N3-C4-C5 164°; O1-C2-C13-C14 -23°, 0.0
- 2: O1-C2-N3-C4 -4°; C2-N3-C4-C5 164°; O1-C2-C13-C14 -157°, 2.1
- 3: O1-C2-N3-C4 4°; C2-N3-C4-C5 161°; O1-C2-C13-C14 -24°, 2.3
- 4: O1-C2-N3-C4 4°; C2-N3-C4-C5 79°; O1-C2-C13-C14 -23°, 3.2
- 5: O1-C2-N3-C4 0°; C2-N3-C4-C5 80°; O1-C2-C13-C14 22°, 4.1